Calculated isomers (isolated molecules, 298.15 K, ±0.3 kcal/mol)

C10H8N4O2S

| isomer | ΔH relative to the lowest isomer listed (kcal/mol) |
| --- | --- |
| Cc1nnc(C#C/C(CO)=N\c2nccs2)o1 | 0.0 |
| Cc1nnc(C#C/C(CO)=N/c2nccs2)o1 | 0.7 |

C14H16BrN3O

| isomer | ΔH relative to the lowest isomer listed (kcal/mol) |
| --- | --- |
| C#C[C@H]1C[C@@H]2[C@H]1NCN2Cc1[nH]c(Br)cc1C(C)=O | 0.0 |
| C#C[C@H]1C[C@H]2[C@@H]1NCN2Cc1[nH]c(Br)cc1C(C)=O | 1.9 |
| C#C[C@H]1C[C@@H]2[C@@H]1NCN2Cc1[nH]c(Br)cc1C(C)=O | 28.9 |
| C#C[C@H]1C[C@H]2[C@H]1NCN2Cc1[nH]c(Br)cc1C(C)=O | 30.3 |